# Reaction thermochemistry (calculated, isolated molecules, 298.15 K, from a machine-learned potential, ±3 kJ/mol)

| reaction | type | reaction enthalpy (kJ/mol) | Gibbs energy of reaction (kJ/mol) |
| --- | --- | --- | --- |
| O=CC(=O)c1ccncc1[N+](=O)[O-] + water, O → O=CC(=O)c1ccncc1 + nitric acid, O[N+](=O)[O-] | reverse of the nitration of the aromatic ring with nitric acid | 105.6 | 97.4 |
| O=CC(=NO)c1ccncc1 + water, O → O=CC(=O)c1ccncc1 + hydroxylamine, NO | reverse of the oxime formation | 63.6 | 54.8 |
| O=C(c1ccncc1)C(O)O → O=CC(=O)c1ccncc1 + water, O | reverse of the hydration of the carbonyl group | 47.2 | -1.9 |
| COC(O)C(=O)c1ccncc1 → O=CC(=O)c1ccncc1 + methanol, CO | reverse of the addition of methanol to the carbonyl group | 70.2 | 14.7 |
| Cc1ccncc1 + glyoxal, O=CC=O → O=CC(=O)c1ccncc1 + methane, C | reverse of the exchange of groups with methane | -30.4 | -21.3 |
| O=C(O)C(=O)c1ccncc1 + water, O → O=CC(=O)c1ccncc1 + hydrogen peroxide, OO | reverse of the oxidation of the C(=O)-H group with hydrogen peroxide | 367.3 | 358.8 |
| O=C(C=NO)c1ccncc1 + water, O → O=CC(=O)c1ccncc1 + hydroxylamine, NO | reverse of the oxime formation | 70.5 | 62.7 |
| O=CC(=O)c1ccncc1Cl + hydrogen chloride, Cl → O=CC(=O)c1ccncc1 + chlorine, ClCl | reverse of the chlorination of the aromatic ring | 105.8 | 103.3 |